# Enthalpies of isomers (calculated, isolated molecules, 298.15 K)

## C4H9B (±0.011 eV)

isomer	ΔH relative to the lowest isomer listed (eV)
C=CCBC	0.000
C=CBCC	0.031
BCCC=C	0.574

## C7H11BO4 (±0.01 eV)

isomer	ΔH relative to the lowest isomer listed (eV)
C=CO[C@@H](/C=C\B(O)O)[C@H]1CO1	0.000
C=CO[C@@H](/C=C/B(O)O)[C@H]1CO1	0.050
C=CO[C@@H](/C=C/B(O)O)[C@@H]1CO1	0.077
C=CO[C@@H](/C=C\B(O)O)[C@@H]1CO1	0.082

## C12H12N2 (±0.03 eV)

isomer	ΔH relative to the lowest isomer listed (eV)
c1ccc2nc3c(cc2c1)CCCN3	0.000
c1cc2c3c(ncc2cn1)CCCC3	0.300
c1cc2ccc3c(c2cn1)CNCC3	0.625
c1ccc(CCc2ccncn2)cc1	0.665
C[C@@H](c1ccccc1)c1cnccn1	0.902
c1ccc(CCc2ccnnc2)cc1	1.703

## C19H28N2OS2 (±0.015 eV)

isomer	ΔH relative to the lowest isomer listed (eV)
NN[C@@H]1CCCCc2c(CO[C@@H]3CS[C@H]4CCSC[C@@H]43)cccc21	0.000
NN[C@@H]1CCCCc2c(CO[C@H]3CS[C@@H]4CCSC[C@@H]34)cccc21	0.001
NN[C@@H]1CCCCc2c(CO[C@@H]3CS[C@@H]4CCSC[C@@H]34)cccc21	0.136
NN[C@@H]1CCCCc2c(CO[C@@H]3CS[C@@H]4CCSC[C@H]34)cccc21	0.193